# Bonds broken and formed, computed (gas phase, 298.15 K, bond dissociation enthalpies in kcal/mol, machine-learned potential, ±0.5 kcal/mol)

O=Cc1cccnn1 + chlorine (ClCl) -> O=Cc1ccc(Cl)nn1 + hydrogen chloride (Cl)
Broken: C-H in O=Cc1cccnn1 109.4, Cl-Cl in chlorine (ClCl) 57.8
Formed: C-Cl in O=Cc1ccc(Cl)nn1 93.0, H-Cl in hydrogen chloride (Cl) 103.0
ΔH = 167.2 - 196.0 = -28.8 kcal/mol

OCc1ccc(F)nn1 + chlorine (ClCl) -> hydrogen chloride (Cl) + OCc1nnc(F)cc1Cl
Broken: H-C in OCc1ccc(F)nn1 112.2, Cl-Cl in chlorine (ClCl) 57.8
Formed: H-Cl in hydrogen chloride (Cl) 103.0, C-Cl in OCc1nnc(F)cc1Cl 95.0
ΔH = 170.0 - 198.0 = -28.0 kcal/mol